Distorted molecules, computed positions (nm) and forces (kJ/mol/nm, ±9). Atoms in the order of the SMILES, hydrogens last

NCC/C(=N/O)B(O)O:

Energy above the relaxed shape: 706.1 kJ/mol

18
positions, forces
N -0.0267 -0.2055 0.1009 -2774 -569 -10140
C 0.0899 -0.1604 -0.0175 -7302 -7886 -2153
C 0.1452 -0.0372 -0.0031 -9470 4143 8112
C 0.0422 0.0865 -0.0369 141 -1694 -274
N 0.0887 0.1322 -0.1461 140 2127 -2232
O 0.0274 0.2475 -0.2132 -2683 -1359 5012
B -0.0996 0.1217 0.0352 3207 -2546 121
O -0.1557 0.0353 0.1208 254 -580 97
O -0.1372 0.2464 -0.0004 -5124 941 2598
H -0.0913 -0.2907 0.0693 2492 2478 1623
H 0.0108 -0.1872 0.1796 3033 -110 7076
H 0.0056 -0.1899 -0.1330 2217 1515 2862
H 0.1465 -0.2511 -0.0342 769 302 573
H 0.2149 -0.0191 -0.0563 8947 2077 -6117
H 0.1538 -0.0074 0.1038 1071 -781 -308
H -0.0656 0.2648 -0.1160 2547 330 -3703
H -0.1070 -0.0605 0.1284 -951 1499 -948
H -0.2362 0.2588 0.0499 3485 111 -2198

C/N=C(\C[S@](C)=O)C(F)(F)F:

Energy above the relaxed shape: 198.8 kJ/mol

19
positions, forces
C 0.1535 -0.1568 -0.1086 -3858 -1020 7946
N 0.1669 -0.0188 -0.0570 -2189 -331 -344
C 0.0575 0.0487 -0.0433 92 379 -1984
C -0.0863 0.0179 -0.0926 2903 -2197 5001
S -0.1796 -0.0903 0.0393 381 -1543 -2658
C -0.1495 -0.0050 0.1869 3674 441 682
O -0.1049 -0.2223 0.0356 -676 1357 647
C 0.0801 0.1966 -0.0082 -2381 -233 -2560
F 0.1987 0.2156 0.0278 2219 979 1387
F 0.0593 0.2832 -0.1217 3 -1659 1725
F -0.0106 0.2356 0.0825 370 398 98
H 0.0520 -0.1998 -0.1288 802 889 -203
H 0.1819 -0.2261 -0.0050 -452 1693 -2878
H 0.2218 -0.1709 -0.1741 4250 -1046 -4286
H -0.1450 0.0970 -0.0952 -2251 3849 -407
H -0.0954 -0.0405 -0.1744 36 -1775 -2527
H -0.1864 -0.0692 0.2644 -407 -5 464
H -0.1871 0.0956 0.1841 -616 202 47
H -0.0339 0.0066 0.2023 -1902 -377 -151

C[S@](=O)C[C@@](N)([SiH3])C#N:

Energy above the relaxed shape: 278.7 kJ/mol

19
positions, forces
C 0.0529 0.2295 0.1267 -7889 3652 3225
S -0.0431 0.0878 0.1863 3595 -296 4286
O 0.0689 -0.0103 0.2419 -2247 1858 -934
C -0.0949 0.0200 0.0453 -2672 -164 -6925
C 0.0091 -0.0676 -0.0384 -6424 -3160 1930
N 0.0067 -0.2009 0.0431 1686 -341 -4126
Si -0.0711 -0.1224 -0.2125 -322 -356 1034
C 0.1258 -0.0107 -0.0687 9115 3856 -1279
N 0.2356 0.0369 -0.0927 -4777 -2006 769
H -0.0365 0.3131 0.0868 2555 -2404 525
H 0.0802 0.2778 0.2184 893 -22 247
H 0.1184 0.2002 0.0629 4234 -1309 -3866
H -0.1933 -0.0414 0.0546 1861 894 164
H -0.1234 0.1104 -0.0340 371 -1778 2144
H 0.0624 -0.1847 0.1215 712 828 2138
H 0.0793 -0.2542 -0.0140 -1348 -12 754
H -0.2078 -0.1823 -0.1968 422 295 183
H 0.0163 -0.2284 -0.2660 115 182 -18
H -0.0815 -0.0047 -0.2972 121 284 -252

C#CC[C@H](O)S(C)(=O)=O:

Energy above the relaxed shape: 332.5 kJ/mol

17
positions, forces
C 0.1247 0.3411 -0.0201 6616 9874 1979
C 0.0637 0.2474 -0.0387 -3890 -5177 -480
C -0.0230 0.1401 -0.0577 -916 -3177 -4017
C 0.0162 0.0122 0.0127 3289 385 1344
O 0.1507 -0.0384 -0.0071 -1741 56 -5719
S -0.0919 -0.1205 -0.0089 -5063 -2116 -832
C -0.0475 -0.2543 0.0994 8934 8705 2456
O -0.0652 -0.1692 -0.1480 -862 1272 2296
O -0.2310 -0.0805 0.0473 3979 -648 -2300
H 0.1882 0.4387 0.0004 -1768 -2805 -623
H -0.0301 0.1222 -0.1778 192 21 2514
H -0.1250 0.1463 -0.0298 -1034 1097 383
H 0.0307 0.0319 0.1155 -1031 421 1450
H 0.1386 -0.0495 -0.1170 1362 -86 3861
H -0.0525 -0.2034 0.2066 123 -1370 -2054
H -0.0994 -0.3299 0.0915 -5372 -6918 -1081
H 0.0693 -0.2779 0.0723 -2819 465 821

C#C/C=C(/C)C(C)=O:

Energy above the relaxed shape: 118.2 kJ/mol

16
positions, forces
C -0.0511 0.2762 -0.1086 -817 -3734 -507
C -0.0637 0.1487 -0.1105 1162 6497 387
C -0.0617 0.0101 -0.1142 616 -989 2500
C -0.0174 -0.0800 -0.0175 -824 2782 -1510
C -0.0410 -0.2233 -0.0481 2340 -1138 3718
C 0.0549 -0.0333 0.1066 -67 -8448 -1166
C 0.0828 0.0965 0.1443 1267 2858 1286
O 0.0944 -0.1383 0.1685 -429 2994 -300
H -0.0566 0.3858 -0.1232 107 -1438 305
H -0.1157 -0.0236 -0.1956 -761 -1129 -1553
H -0.0841 -0.2359 -0.1378 -1731 -185 -3039
H 0.0563 -0.2784 -0.0540 -631 445 258
H -0.0996 -0.2780 0.0300 450 642 -510
H 0.1406 0.0909 0.2362 -167 217 146
H -0.0094 0.1492 0.1564 -445 613 220
H 0.1417 0.1506 0.0710 -70 13 -235

COCN[C@H](C(=O)O)c1ccncc1:

Energy above the relaxed shape: 359.6 kJ/mol

26
positions, forces
C -0.1398 -0.3363 0.0204 844 -367 -2008
O -0.0336 -0.2581 -0.0498 -1229 496 4087
C 0.0281 -0.1784 0.0665 5273 -4624 -2729
N 0.1276 -0.0928 0.0071 177 -1929 3925
C 0.0748 -0.0002 -0.0743 -549 -121 -5328
C 0.1932 0.0555 -0.1688 -16412 1350 2287
O 0.2981 0.0328 -0.1667 14950 -3406 476
O 0.1309 0.1364 -0.2513 1579 2025 -1987
C 0.0075 0.1102 -0.0051 -4155 1210 -1891
C -0.1253 0.1550 -0.0514 1380 3161 4231
C -0.1884 0.2687 0.0278 4070 -3267 -1673
N -0.1247 0.3249 0.1307 -1174 259 996
C -0.0127 0.2749 0.1788 1251 -1818 -2236
C 0.0599 0.1734 0.1021 169 985 3602
H -0.1870 -0.3943 -0.0603 -688 909 141
H -0.0972 -0.4207 0.0720 655 131 955
H -0.2050 -0.2761 0.0866 259 -279 -700
H -0.0346 -0.1313 0.1285 -2864 1943 1503
H 0.0878 -0.2561 0.1374 -1361 1411 -1643
H 0.2010 -0.1425 -0.0362 727 -763 -234
H 0.0044 -0.0639 -0.1549 1025 2259 1576
H 0.2141 0.1744 -0.2903 -1434 329 -583
H -0.1687 0.1225 -0.1397 -761 -842 -1274
H -0.2779 0.3130 -0.0002 -1474 522 -587
H 0.0264 0.3090 0.2749 -94 173 -461
H 0.1495 0.1324 0.1506 -164 254 -446

O=C(C[C@H]1CO1)CC(F)(F)F:

Energy above the relaxed shape: 103.9 kJ/mol

18
positions, forces
O 0.0377 0.0940 0.2225 179 404 -443
C 0.0105 0.0616 0.1093 -1208 -1810 328
C -0.0447 -0.0755 0.0764 18 -441 476
C 0.0678 -0.1650 0.0313 -43 -27 -14
C 0.0494 -0.2619 -0.0763 -10 6 2
O 0.1190 -0.1391 -0.1000 10 -8 -6
C 0.0235 0.1407 -0.0135 4898 6024 3016
C -0.0856 0.2293 -0.0517 -1442 -309 -560
F -0.0576 0.3141 -0.1511 234 -197 276
F -0.1398 0.3003 0.0475 348 -132 -49
F -0.1808 0.1459 -0.0967 -1195 111 -487
H -0.1187 -0.0689 -0.0032 2 31 22
H -0.0903 -0.1162 0.1665 -13 -106 -12
H 0.1451 -0.1841 0.1049 7 -2 9
H 0.1113 -0.3505 -0.0798 17 -13 -5
H -0.0475 -0.2690 -0.1241 12 1 6
H 0.0757 0.0996 -0.0927 263 -1336 -1581
H 0.1106 0.2299 0.0246 -2077 -2195 -978

Br[C@H]1CC[C@H]([C@@H]2CO2)C1:

Energy above the relaxed shape: 125.2 kJ/mol

20
positions, forces
Br -0.2544 0.1467 -0.1715 661 277 797
C -0.1233 0.1691 -0.0087 -2520 -3864 -1299
C -0.1525 0.0509 0.0858 -1929 1712 867
C -0.0832 -0.0770 0.0327 -363 1666 3101
C 0.0185 -0.0162 -0.0589 538 -2143 -3538
C 0.1595 -0.0762 -0.0426 -167 5077 -1182
C 0.1922 -0.1936 0.0192 1090 -3714 1263
O 0.2029 -0.0777 0.1000 101 79 -810
C 0.0079 0.1375 -0.0541 3553 -1045 354
H -0.1442 0.2619 0.0258 -603 2588 918
H -0.2601 0.0437 0.1089 263 -298 -524
H -0.1198 0.0956 0.1812 752 -846 31
H -0.0424 -0.1190 0.1288 -11 -176 -1273
H -0.1578 -0.1413 -0.0094 -14 -383 -420
H -0.0147 -0.0479 -0.1668 620 553 1568
H 0.2409 -0.0315 -0.1068 -1114 -336 558
H 0.1133 -0.2613 0.0495 72 -186 31
H 0.2885 -0.2416 -0.0093 -750 231 368
H 0.0381 0.1780 -0.1494 238 459 5
H 0.0791 0.1637 0.0294 -419 346 -816